Bond dissociation enthalpies, computed (isolated molecules, 298.15 K, ±0.5 kcal/mol)

C#Cc1ncc(C=O)cn1

| bond | radicals formed | bond dissociation enthalpy (kcal/mol) |
| --- | --- | --- |
| C-H | C#Cc1ncc([C]=O)cn1 + hydrogen atom, [H] | 91.1 |
| C-C | C#Cc1nc[c]cn1 + formyl radical, [CH]=O | 98.6 |
| C-H | C#Cc1n[c]c(C=O)cn1 + hydrogen atom, [H] | 106.7 |
| C-C | [C]#C + O=Cc1cn[c]nc1 | 133.4 |
| C-H | [C]#Cc1ncc(C=O)cn1 + hydrogen atom, [H] | 134.2 |

C[Si](C)(C)C1CCCC2CCCCCC21CN

| bond | radicals formed | bond dissociation enthalpy (kcal/mol) |
| --- | --- | --- |
| C-C | C[Si](C)(C)C1CCCC2CCCCC[C]21 + [CH2]N | 70.4 |
| C-Si | C[Si](C)C + NCC12[CH]CCCC1CCCCC2 | 82.6 |
| C-N | [CH2]C12CCCCCC1CCCC2[Si](C)(C)C + amino radical, [NH2] | 83.7 |
| C-Si | methyl radical, [CH3] + C[Si](C)C1CCCC2CCCCCC21CN | 89.5 |
| C-H | C[Si](C)(C)C1CCCC2CCCCCC21[CH]N + hydrogen atom, [H] | 91.4 |
| C-H | C[Si](C)(C)[C]1CCCC2CCCCCC12CN + hydrogen atom, [H] | 91.9 |
| C-H | C[Si](C)(C)C1CCC[C]2CCCCCC21CN + hydrogen atom, [H] | 92.0 |
| C-H | C[Si](C)(C)C1CCCC2[CH]CCCCC21CN + hydrogen atom, [H] | 94.6 |
| C-H | C[Si](C)(C)C1CCCC2CCCC[CH]C21CN + hydrogen atom, [H] | 95.2 |
| C-H | C[Si](C)(C)C1CCCC2C[CH]CCCC21CN + hydrogen atom, [H] | 95.6 |
| C-H | C[Si](C)(C)C1CCCC2CC[CH]CCC21CN + hydrogen atom, [H] | 96.6 |
| C-H | C[Si](C)(C)C1[CH]CCC2CCCCCC21CN + hydrogen atom, [H] | 96.7 |
| C-H | C[Si](C)(C)C1CCCC2CCC[CH]CC21CN + hydrogen atom, [H] | 97.3 |
| C-H | C[Si](C)(C)C1C[CH]CC2CCCCCC21CN + hydrogen atom, [H] | 98.1 |
| C-H | C[Si](C)(C)C1CC[CH]C2CCCCCC21CN + hydrogen atom, [H] | 98.2 |
| N-H | C[Si](C)(C)C1CCCC2CCCCCC21C[NH] + hydrogen atom, [H] | 98.7 |
| C-H | [CH2][Si](C)(C)C1CCCC2CCCCCC21CN + hydrogen atom, [H] | 100.0 |

O=S(=O)(c1nnn[nH]1)N(COC1CCCCN1)c1nnn[nH]1

| bond | radicals formed | bond dissociation enthalpy (kcal/mol) |
| --- | --- | --- |
| N-S | O=[S](=O)c1nnn[nH]1 + C1CCC(OC[N]c2nnn[nH]2)NC1 | 72.1 |
| C-N | O=S(=O)([N]c1nnn[nH]1)c1nnn[nH]1 + [CH2]OC1CCCCN1 | 88.6 |
| C-S | O=[S](=O)N(COC1CCCCN1)c1nnn[nH]1 + [c]1nnn[nH]1 | 88.9 |
| C-O | [O]CN(c1nnn[nH]1)S(=O)(=O)c1nnn[nH]1 + [CH]1CCCCN1 | 92.1 |
| C-H | O=S(=O)(c1nnn[nH]1)N(COC1CCC[CH]N1)c1nnn[nH]1 + hydrogen atom, [H] | 92.2 |
| C-O | [CH2]N(c1nnn[nH]1)S(=O)(=O)c1nnn[nH]1 + [O]C1CCCCN1 | 93.6 |
| N-H | O=S(=O)(c1nnn[nH]1)N(COC1CCCC[N]1)c1nnn[nH]1 + hydrogen atom, [H] | 96.9 |
| C-H | O=S(=O)(c1nnn[nH]1)N(CO[C]1CCCCN1)c1nnn[nH]1 + hydrogen atom, [H] | 98.3 |
| C-H | O=S(=O)(c1nnn[nH]1)N(COC1C[CH]CCN1)c1nnn[nH]1 + hydrogen atom, [H] | 99.5 |
| C-H | O=S(=O)(c1nnn[nH]1)N([CH]OC1CCCCN1)c1nnn[nH]1 + hydrogen atom, [H] | 100.1 |
| C-H | O=S(=O)(c1nnn[nH]1)N(COC1CC[CH]CN1)c1nnn[nH]1 + hydrogen atom, [H] | 100.4 |
| C-H | O=S(=O)(c1nnn[nH]1)N(COC1[CH]CCCN1)c1nnn[nH]1 + hydrogen atom, [H] | 101.0 |
| N-H | O=S(=O)(c1nnn[nH]1)N(COC1CCCCN1)C1=NN=N[N]1 + hydrogen atom, [H] | 108.1 |
| C-N | O=S(=O)([N]COC1CCCCN1)c1nnn[nH]1 + [c]1nnn[nH]1 | 114.5 |
| N-H | O=S(=O)(C1=NN=N[N]1)N(COC1CCCCN1)c1nnn[nH]1 + hydrogen atom, [H] | 115.3 |

Nc1cccc2ccc(Cl)cc12

| bond | radicals formed | bond dissociation enthalpy (kcal/mol) |
| --- | --- | --- |
| N-H | [NH]c1cccc2ccc(Cl)cc12 + hydrogen atom, [H] | 86.9 |
| C-Cl | Nc1cccc2cc[c]cc12 + chlorine atom, [Cl] | 97.2 |
| C-N | amino radical, [NH2] + Clc1ccc2ccc[c]c2c1 | 104.3 |
| C-H | Nc1c[c]cc2ccc(Cl)cc12 + hydrogen atom, [H] | 112.7 |
| C-H | Nc1cccc2ccc(Cl)[c]c12 + hydrogen atom, [H] | 113.1 |
| C-H | Nc1cccc2[c]cc(Cl)cc12 + hydrogen atom, [H] | 113.2 |
| C-H | Nc1[c]ccc2ccc(Cl)cc12 + hydrogen atom, [H] | 113.4 |
| C-H | Nc1cc[c]c2ccc(Cl)cc12 + hydrogen atom, [H] | 114.1 |
| C-H | Nc1cccc2c[c]c(Cl)cc12 + hydrogen atom, [H] | 114.5 |

C=CCOC=CC1CO1

| bond | radicals formed | bond dissociation enthalpy (kcal/mol) |
| --- | --- | --- |
| C-O | allyl radical, [CH2]C=C + [O]C=CC1CO1 | 47.5 |
| C-H | C=C[CH]OC=CC1CO1 + hydrogen atom, [H] | 82.0 |
| C-H | C=CCOC=C[C]1CO1 + hydrogen atom, [H] | 95.7 |
| C-C | vinyl radical, [CH]=C + [CH2]OC=CC1CO1 | 98.1 |
| C-O | C=CC[O] + [CH]=CC1CO1 | 101.0 |
| C-H | C=CCOC=CC1[CH]O1 + hydrogen atom, [H] | 103.4 |
| C-C | [CH]=COCC=C + [CH]1CO1 | 108.0 |
| C-H | C=[C]COC=CC1CO1 + hydrogen atom, [H] | 108.9 |
| C-H | C=CCO[C]=CC1CO1 + hydrogen atom, [H] | 109.2 |
| C-H | C=CCOC=[C]C1CO1 + hydrogen atom, [H] | 110.7 |
| C-H | [CH]=CCOC=CC1CO1 + hydrogen atom, [H] | 111.5 |

CCc1ccc2nc(C)[nH]c2c1

| bond | radicals formed | bond dissociation enthalpy (kcal/mol) |
| --- | --- | --- |
| C-C | methyl radical, [CH3] + [CH2]c1ccc2nc(C)[nH]c2c1 | 76.9 |
| C-H | C[CH]c1ccc2nc(C)[nH]c2c1 + hydrogen atom, [H] | 86.8 |
| C-H | [CH2]c1nc2ccc(CC)cc2[nH]1 + hydrogen atom, [H] | 90.2 |
| N-H | CCc1ccc2c(c1)[N]C(C)=N2 + hydrogen atom, [H] | 97.9 |
| C-H | [CH2]Cc1ccc2nc(C)[nH]c2c1 + hydrogen atom, [H] | 101.6 |
| C-C | ethyl radical, [CH2]C + Cc1nc2cc[c]cc2[nH]1 | 102.2 |
| C-C | CCc1ccc2n[c][nH]c2c1 + methyl radical, [CH3] | 109.7 |
| C-H | CCc1[c]cc2nc(C)[nH]c2c1 + hydrogen atom, [H] | 112.9 |
| C-H | CCc1[c]c2[nH]c(C)nc2cc1 + hydrogen atom, [H] | 113.2 |
| C-H | CCc1c[c]c2nc(C)[nH]c2c1 + hydrogen atom, [H] | 114.2 |

CCC(NC(=O)c1ccccc1)[N+](=O)[O-]

| bond | radicals formed | bond dissociation enthalpy (kcal/mol) |
| --- | --- | --- |
| C-N | CC[CH]NC(=O)c1ccccc1 + O=[N+][O-] | 57.1 |
| C-C | ethyl radical, [CH2]C + O=C(N[CH][N+](=O)[O-])c1ccccc1 | 79.0 |
| C-H | CC[C](NC(=O)c1ccccc1)[N+](=O)[O-] + hydrogen atom, [H] | 86.4 |
| C-C | methyl radical, [CH3] + [CH2]C(NC(=O)c1ccccc1)[N+](=O)[O-] | 91.4 |
| C-N | CC[CH][N+](=O)[O-] + [NH]C(=O)c1ccccc1 | 93.2 |
| C-N | CCC([NH])[N+](=O)[O-] + O=[C]c1ccccc1 | 95.7 |
| C-H | C[CH]C(NC(=O)c1ccccc1)[N+](=O)[O-] + hydrogen atom, [H] | 99.3 |
| C-H | [CH2]CC(NC(=O)c1ccccc1)[N+](=O)[O-] + hydrogen atom, [H] | 101.2 |
| C-C | CCC(N[C]=O)[N+](=O)[O-] + phenyl radical, [c]1ccccc1 | 103.4 |
| N-H | CCC([N]C(=O)c1ccccc1)[N+](=O)[O-] + hydrogen atom, [H] | 109.2 |
| C-H | CCC(NC(=O)c1[c]cccc1)[N+](=O)[O-] + hydrogen atom, [H] | 111.1 |
| C-H | CCC(NC(=O)c1cc[c]cc1)[N+](=O)[O-] + hydrogen atom, [H] | 113.0 |
| C-H | CCC(NC(=O)c1c[c]ccc1)[N+](=O)[O-] + hydrogen atom, [H] | 113.0 |

C=CN1CCOC(C(C)(C)C)C1

| bond | radicals formed | bond dissociation enthalpy (kcal/mol) |
| --- | --- | --- |
| C-C | C=CN1C[CH]OCC1 + tert-butyl radical, C[C](C)C | 85.3 |
| C-C | C=CN1CCOC([C](C)C)C1 + methyl radical, [CH3] | 87.2 |
| C-H | C=CN1[CH]C(C(C)(C)C)OCC1 + hydrogen atom, [H] | 92.0 |
| C-H | C=CN1[CH]COC(C(C)(C)C)C1 + hydrogen atom, [H] | 92.0 |
| C-H | C=CN1CCO[C](C(C)(C)C)C1 + hydrogen atom, [H] | 95.9 |
| C-N | vinyl radical, [CH]=C + CC(C)(C)C1C[N]CCO1 | 96.4 |
| C-H | C=CN1C[CH]OC(C(C)(C)C)C1 + hydrogen atom, [H] | 97.4 |
| C-H | [CH2]C(C)(C)C1CN(C=C)CCO1 + hydrogen atom, [H] | 101.7 |
| C-H | C=[C]N1CCOC(C(C)(C)C)C1 + hydrogen atom, [H] | 107.3 |
| C-H | [CH]=CN1CCOC(C(C)(C)C)C1 + hydrogen atom, [H] | 112.4 |